## Reaction enthalpies from bond strengths, calculated (isolated molecules, 298.15 K, bond dissociation enthalpies in kJ/mol, from a machine-learned potential, ±3 kJ/mol)

CC(C)c1cccc(CCCc2ccccc2)c1 + hydrogen bromide, Br → CC(C)c1cccc(CCBr)c1 + toluene, Cc1ccccc1: ΔH 20.9 kJ/mol
  broken: C-C in CC(C)c1cccc(CCCc2ccccc2)c1 332.1, Br-H in hydrogen bromide, Br 364.7
  formed: C-Br in CC(C)c1cccc(CCBr)c1 301.2, C-H in toluene, Cc1ccccc1 374.7